Calculated enthalpies of homolysis (isolated molecules, 298.15 K, machine-learned potential, ±2 kJ/mol):

CN(C)c1cccc(N)c1C(F)(F)F:

bond,radicals formed,enthalpy of homolysis (kJ/mol)
C-F,CN(C)c1cccc(N)c1[C](F)F + [F] (fluorine atom),498.3
C-H,CN(C)c1cc[c]c(N)c1C(F)(F)F + [H] (hydrogen atom),475.2
C-H,CN(C)c1[c]ccc(N)c1C(F)(F)F + [H] (hydrogen atom),473.0
C-H,CN(C)c1c[c]cc(N)c1C(F)(F)F + [H] (hydrogen atom),469.2
C-C,CN(C)c1[c]c(N)ccc1 + F[C](F)F,433.1
C-N,CN(C)c1ccc[c]c1C(F)(F)F + [NH2] (amino radical),428.5
N-H,CN(C)c1cccc([NH])c1C(F)(F)F + [H] (hydrogen atom),393.5
C-H,[CH2]N(C)c1cccc(N)c1C(F)(F)F + [H] (hydrogen atom),380.9
C-N,C[N]C + Nc1ccc[c]c1C(F)(F)F,371.3
C-N,[CH3] (methyl radical) + C[N]c1cccc(N)c1C(F)(F)F,286.9

CN(C)c1cccc(O)c1F:

bond,radicals formed,enthalpy of homolysis (kJ/mol)
C-F,CN(C)c1[c]c(O)ccc1 + [F] (fluorine atom),515.4
C-H,CN(C)c1cc[c]c(O)c1F + [H] (hydrogen atom),483.7
C-H,CN(C)c1[c]ccc(O)c1F + [H] (hydrogen atom),473.1
C-H,CN(C)c1c[c]cc(O)c1F + [H] (hydrogen atom),472.4
C-O,CN(C)c1ccc[c]c1F + [OH] (hydroxyl radical),471.8
C-N,C[N]C + Oc1ccc[c]c1F,396.6
C-H,[CH2]N(C)c1cccc(O)c1F + [H] (hydrogen atom),386.6
O-H,CN(C)c1cccc([O])c1F + [H] (hydrogen atom),371.5
C-N,[CH3] (methyl radical) + C[N]c1cccc(O)c1F,293.2

COC(=O)c1c(Br)cccc1C(=O)O:

bond,radicals formed,enthalpy of homolysis (kJ/mol)
C-H,COC(=O)c1c(C(=O)O)[c]ccc1Br + [H] (hydrogen atom),478.6
C-H,COC(=O)c1c(Br)[c]ccc1C(=O)O + [H] (hydrogen atom),477.6
C-H,COC(=O)c1c(Br)c[c]cc1C(=O)O + [H] (hydrogen atom),474.6
O-H,COC(=O)c1c(Br)cccc1C([O])=O + [H] (hydrogen atom),461.6
C-O,COC(=O)c1c(Br)cccc1[C]=O + [OH] (hydroxyl radical),458.3
C-C,COC(=O)c1[c]cccc1Br + O=[C]O,437.8
C-C,CO[C]=O + O=C(O)c1[c]c(Br)ccc1,429.4
C-H,[CH2]OC(=O)c1c(Br)cccc1C(=O)O + [H] (hydrogen atom),419.2
C-O,C[O] (methoxy radical) + O=[C]c1c(Br)cccc1C(=O)O,396.2
C-O,[CH3] (methyl radical) + [O]C(=O)c1c(Br)cccc1C(=O)O,374.1
C-Br,COC(=O)c1[c]cccc1C(=O)O + [Br] (bromine atom),341.9

COC(=O)c1c(C(C)C)cccc1N(C)C:

bond,radicals formed,enthalpy of homolysis (kJ/mol)
C-H,COC(=O)c1c(N(C)C)[c]ccc1C(C)C + [H] (hydrogen atom),471.3
C-H,COC(=O)c1c(C(C)C)[c]ccc1N(C)C + [H] (hydrogen atom),470.2
C-H,COC(=O)c1c(C(C)C)c[c]cc1N(C)C + [H] (hydrogen atom),468.6
C-H,[CH2]C(C)c1cccc(N(C)C)c1C(=O)OC + [H] (hydrogen atom),424.4
C-C,CO[C]=O + CC(C)c1[c]c(N(C)C)ccc1,419.0
C-C,COC(=O)c1[c]cccc1N(C)C + C[CH]C (isopropyl radical),418.0
C-H,[CH2]OC(=O)c1c(C(C)C)cccc1N(C)C + [H] (hydrogen atom),415.7
C-O,C[O] (methoxy radical) + CC(C)c1cccc(N(C)C)c1[C]=O,408.1
C-N,COC(=O)c1[c]cccc1C(C)C + C[N]C,385.4
C-H,[CH2]N(C)c1cccc(C(C)C)c1C(=O)OC + [H] (hydrogen atom),381.5
C-H,COC(=O)c1c([C](C)C)cccc1N(C)C + [H] (hydrogen atom),373.8
C-O,[CH3] (methyl radical) + CC(C)c1cccc(N(C)C)c1C([O])=O,330.0
C-C,C[CH]c1cccc(N(C)C)c1C(=O)OC + [CH3] (methyl radical),322.8
C-N,C[N]c1cccc(C(C)C)c1C(=O)OC + [CH3] (methyl radical),288.2

COC(=O)c1c(C=O)cccc1OC(C)=O:

bond,radicals formed,enthalpy of homolysis (kJ/mol)
C-H,COC(=O)c1c(OC(C)=O)[c]ccc1C=O + [H] (hydrogen atom),481.3
C-H,COC(=O)c1c(C=O)[c]ccc1OC(C)=O + [H] (hydrogen atom),478.8
C-H,COC(=O)c1c(C=O)c[c]cc1OC(C)=O + [H] (hydrogen atom),473.7
C-C,CO[C]=O + CC(=O)Oc1[c]c(C=O)ccc1,433.6
C-H,[CH2]OC(=O)c1c(C=O)cccc1OC(C)=O + [H] (hydrogen atom),418.1
C-O,COC(=O)c1[c]cccc1C=O + CC([O])=O,416.5
C-H,[CH2]C(=O)Oc1cccc(C=O)c1C(=O)OC + [H] (hydrogen atom),414.3
C-O,C[O] (methoxy radical) + CC(=O)Oc1cccc(C=O)c1[C]=O,411.5
C-C,COC(=O)c1c(C=O)cccc1O[C]=O + [CH3] (methyl radical),399.4
C-C,COC(=O)c1[c]cccc1OC(C)=O + [CH]=O (formyl radical),398.8
C-H,COC(=O)c1c([C]=O)cccc1OC(C)=O + [H] (hydrogen atom),377.4
C-O,[CH3] (methyl radical) + CC(=O)Oc1cccc(C=O)c1C([O])=O,369.9
C-O,COC(=O)c1c([O])cccc1C=O + C[C]=O (acetyl radical),328.0

COC(=O)c1c(F)cccc1CN:

bond,radicals formed,enthalpy of homolysis (kJ/mol)
C-F,COC(=O)c1[c]cccc1CN + [F] (fluorine atom),518.0
C-H,COC(=O)c1c(F)[c]ccc1CN + [H] (hydrogen atom),483.6
C-H,COC(=O)c1c(CN)[c]ccc1F + [H] (hydrogen atom),475.4
C-H,COC(=O)c1c(F)c[c]cc1CN + [H] (hydrogen atom),472.4
C-C,CO[C]=O + NCc1[c]c(F)ccc1,444.1
N-H,COC(=O)c1c(F)cccc1C[NH] + [H] (hydrogen atom),423.2
C-H,[CH2]OC(=O)c1c(F)cccc1CN + [H] (hydrogen atom),416.5
C-O,C[O] (methoxy radical) + NCc1cccc(F)c1[C]=O,414.0
C-C,COC(=O)c1[c]cccc1F + [CH2]N,405.2
C-O,[CH3] (methyl radical) + NCc1cccc(F)c1C([O])=O,369.0
C-H,COC(=O)c1c(F)cccc1[CH]N + [H] (hydrogen atom),338.3
C-N,[CH2]c1cccc(F)c1C(=O)OC + [NH2] (amino radical),313.5